# Computed enthalpies of isomers (gas phase, 298.15 K, from a machine-learned potential, ±0.2 kcal/mol)

## C8H15NOSi

| isomer | ΔH relative to the lowest isomer listed (kcal/mol) |
| --- | --- |
| C=C[C@@H]1C(=O)N[C@@H]1[Si](C)(C)C | 1.4 |
| C=C[C@@H]1C(=O)N[C@H]1[Si](C)(C)C | 0.0 |

## C15H13ClO

| isomer | ΔH relative to the lowest isomer listed (kcal/mol) |
| --- | --- |
| Clc1ccc(/C=C\[C@@H]2C[C@@H]2c2ccco2)cc1 | 1.7 |
| Clc1ccc(/C=C\[C@@H]2C[C@H]2c2ccco2)cc1 | 0.9 |
| Clc1ccc(/C=C/[C@@H]2C[C@H]2c2ccco2)cc1 | 0.2 |
| Clc1ccc(/C=C/[C@@H]2C[C@@H]2c2ccco2)cc1 | 0.0 |

## C9H20N2

| isomer | ΔH relative to the lowest isomer listed (kcal/mol) |
| --- | --- |
| CC[C@@H]1C[C@@H](N(C)C)CCN1 | 1.6 |
| CC[C@@H]1C[C@H](N(C)C)CCN1 | 0.0 |